Reaction enthalpies from bond strengths, calculated (gas phase, 298.15 K, bond dissociation enthalpies in kJ/mol, ±2 kJ/mol)

COC(=O)c1csc(C(N)=O)n1 + water, O → COC(=O)O + NC(=O)c1nccs1; broken C-C in COC(=O)c1csc(C(N)=O)n1 451.8, O-H in water, O 496.4; formed C-O in COC(=O)O 468.3, C-H in NC(=O)c1nccs1 480.6; ΔH 948.2 - 948.9 = -0.7 kJ/mol

COC(=O)c1csc(C)n1 + chlorine, ClCl → hydrogen chloride, Cl + Cc1nc(C(=O)OCCl)cs1; broken H-C in COC(=O)c1csc(C)n1 414.5, Cl-Cl in chlorine, ClCl 242.0; formed H-Cl in hydrogen chloride, Cl 431.1, C-Cl in Cc1nc(C(=O)OCCl)cs1 343.0; ΔH 656.5 - 774.1 = -117.6 kJ/mol

COC(=O)c1csc(C2CC2)n1 + hydrogen fluoride, F → COC(=O)c1csc(F)n1 + cyclopropane, C1CC1; broken C-C in COC(=O)c1csc(C2CC2)n1 482.7, F-H in hydrogen fluoride, F 570.3; formed C-F in COC(=O)c1csc(F)n1 514.7, C-H in cyclopropane, C1CC1 454.7; ΔH 1053.0 - 969.4 = 83.6 kJ/mol

COC(=O)c1csc(C=O)n1 + chloromethane, CCl → Cc1csc(C=O)n1 + COC(=O)Cl; broken C-C in COC(=O)c1csc(C=O)n1 449.9, C-Cl in chloromethane, CCl 349.7; formed C-C in Cc1csc(C=O)n1 449.6, C-Cl in COC(=O)Cl 359.7; ΔH 799.6 - 809.3 = -9.7 kJ/mol

COC(=O)c1csc(F)n1 + water, O → COC(=O)c1csc(O)n1 + hydrogen fluoride, F; broken C-F in COC(=O)c1csc(F)n1 514.7, O-H in water, O 496.4; formed C-O in COC(=O)c1csc(O)n1 475.5, F-H in hydrogen fluoride, F 570.3; ΔH 1011.1 - 1045.8 = -34.7 kJ/mol

COC(=O)c1csc(SC)n1 + methane, C → CSc1nc(C(C)=O)cs1 + methanol, CO; broken C-O in COC(=O)c1csc(SC)n1 420.3, C-H in methane, C 438.0; formed C-C in CSc1nc(C(C)=O)cs1 367.8, O-H in methanol, CO 438.1; ΔH 858.3 - 805.9 = 52.4 kJ/mol